Electron affinities of radicals, computed (gas phase, 298.15 K, from a machine-learned potential, ±0.4 kcal/mol):

radical: anion | electron affinity (kcal/mol)
O=C(O)[CH]c1cnco1: O=C(O)[CH-]c1cnco1 | 49.3
C#CC[CH]C(=O)S: C#CC[CH-]C(=O)S | 52.7
C#CCCC(=O)[S]: C#CCCC(=O)[S-] | 70.6
[C]#CCCC(=O)S: [C-]#CCCC(=O)S | 81.4
[O]C(=O)Cc1cnco1: O=C([O-])Cc1cnco1 | 87.9